# Conformers (computed, gas phase, atoms numbered as in the SMILES, hydrogens last, ±0.4 kJ/mol)

## C=C[C@@H](N/C=C/C(F)(F)F)C(F)F

conformer: shape | energy above the lowest (kJ/mol)
1: C1-C2-C3-N4 17°; C2-C3-N4-C5 -160°; C3-N4-C5-C6 11°; C5-C6-C7-F8 6°; C2-C3-C11-F12 61° | 0.0
2: C1-C2-C3-N4 123°; C2-C3-N4-C5 -73°; C3-N4-C5-C6 -12°; C5-C6-C7-F8 -3°; C2-C3-C11-F12 55° | 0.0
3: C1-C2-C3-N4 115°; C2-C3-N4-C5 -75°; C3-N4-C5-C6 154°; C5-C6-C7-F8 125°; C2-C3-C11-F12 56° | 4.1
4: C1-C2-C3-N4 12°; C2-C3-N4-C5 -153°; C3-N4-C5-C6 -157°; C5-C6-C7-F8 118°; C2-C3-C11-F12 -69° | 5.1
5: C1-C2-C3-N4 -124°; C2-C3-N4-C5 -157°; C3-N4-C5-C6 11°; C5-C6-C7-F8 -117°; C2-C3-C11-F12 61° | 6.6

## C=C[C@@H](N/C=C\C(F)(F)F)C(F)F

1: C1-C2-C3-N4 6°; C2-C3-N4-C5 -83°; C3-N4-C5-C6 159°; C5-C6-C7-F8 -133°; C2-C3-C11-F12 -63° | 0.0
2: C1-C2-C3-N4 128°; C2-C3-N4-C5 -54°; C3-N4-C5-C6 -157°; C5-C6-C7-F8 123°; C2-C3-C11-F12 -176° | 3.3
3: C1-C2-C3-N4 117°; C2-C3-N4-C5 -75°; C3-N4-C5-C6 157°; C5-C6-C7-F8 -10°; C2-C3-C11-F12 56° | 3.5
4: C1-C2-C3-N4 16°; C2-C3-N4-C5 65°; C3-N4-C5-C6 159°; C5-C6-C7-F8 113°; C2-C3-C11-F12 174° | 6.2
5: C1-C2-C3-N4 122°; C2-C3-N4-C5 -71°; C3-N4-C5-C6 161°; C5-C6-C7-F8 -8°; C2-C3-C11-F12 175° | 6.2

## C#CN1C[C@@H](C(=O)O)CC1=O

1: C4-C5-C6-O7 12°; C5-C6-O8-H16 -178° | 0.0
2: C4-C5-C6-O7 110°; C5-C6-O8-H16 178° | 0.2
3: C4-C5-C6-O7 -6°; C5-C6-O8-H16 180° | 1.4
4: C4-C5-C6-O7 117°; C5-C6-O8-H16 180° | 2.0
5: C4-C5-C6-O7 0°; C5-C6-O8-H16 -1° | 22.9

## C#CCO[C@@]1(NO)S[C@@](SC)(C(F)(F)F)N[C@H]1Cl

1: C2-C3-O4-C5 -178°; C3-O4-C5-N6 -66°; O4-C5-N6-O7 -166°; C5-N6-O7-H23 -116°; S8-C9-S10-C11 43° | 0.0
2: C2-C3-O4-C5 170°; C3-O4-C5-N6 -62°; O4-C5-N6-O7 -73°; C5-N6-O7-H23 110°; S8-C9-S10-C11 54° | 2.2
3: C2-C3-O4-C5 166°; C3-O4-C5-N6 -63°; O4-C5-N6-O7 -74°; C5-N6-O7-H23 109°; S8-C9-S10-C11 -165° | 3.6
4: C2-C3-O4-C5 -88°; C3-O4-C5-N6 28°; O4-C5-N6-O7 180°; C5-N6-O7-H23 125°; S8-C9-S10-C11 -172° | 11.3
5: C2-C3-O4-C5 105°; C3-O4-C5-N6 -170°; O4-C5-N6-O7 58°; C5-N6-O7-H23 -50°; S8-C9-S10-C11 43°; hydrogen bond O7-H···O4 2.14 Å | 11.6